## Enthalpies of isomers (calculated, isolated molecules, 298.15 K)

### C10H13N3OS2 (±1.1 kJ/mol)

isomer: relative enthalpy (kJ/mol)
O=C(C[C@H]1CCSC1)[C@@H]1Cc2[nH]nnc2S1: 0
O=C(C[C@H]1CCSC1)[C@H]1Cc2[nH]nnc2S1: 2

### C8H9NO2 (±2 kJ/mol)

CC(=O)[C@H]1CC[C@@H](C#N)C1=O: 0
CC(=O)Cn1ccc(=O)cc1: 22
N#C[C@H]1CC[C@H]([C@H]2CO2)C1=O: 123

### C8H16ClNO2 (±2 kJ/mol)

CC(=O)OCC[C@H](CCl)N(C)C: 0
CCO[C@H]1[C@H](Cl)CCCN1CO: 19

### C14H20N3OPS (±1.3 kJ/mol)

CP(C)[C@H](S[C@H]1C[C@@H]2CCCC[C@@H]21)c1nc(C#N)no1: 0
CP(C)[C@H](S[C@H]1C[C@H]2CCCC[C@H]21)c1nc(C#N)no1: 2
CP(C)[C@H](S[C@H]1C[C@H]2CCCC[C@@H]21)c1nc(C#N)no1: 22
CP(C)[C@H](S[C@H]1C[C@@H]2CCCC[C@H]21)c1nc(C#N)no1: 26

### C7H9F3O2 (±0.9 kJ/mol)

FC(F)(F)[C@H]1C[C@@H]2CCO[C@@H]2O1: 0
FC(F)(F)[C@H]1C[C@H]2CCO[C@H]2O1: 1
FC(F)(F)[C@H]1C[C@H]2CCO[C@@H]2O1: 77
FC(F)(F)[C@H]1C[C@@H]2CCO[C@H]2O1: 79

### C8H14O3 (±2 kJ/mol)

CC(=O)O[C@H](C=O)CC(C)C: 0
COC(=O)C[C@H](C=O)C(C)C: 12
COC(=O)[C@H](C=O)CC(C)C: 18
CC(=O)C[C@H](CC=O)CCO: 50
CC(=O)CC[C@H](C=O)CCO: 54
CC(=O)C[C@H](C=O)CCCO: 56

### C9H11F4NO3S (±1.2 kJ/mol)

O=[N+]([O-])[C@H]1OS[C@H]2CCC[C@H](F)[C@@H](C(F)(F)F)[C@H]12: 0
O=[N+]([O-])[C@H]1OS[C@H]2CCC[C@@H](F)[C@@H](C(F)(F)F)[C@H]12: 2
O=[N+]([O-])[C@H]1OS[C@H]2CCC[C@H](F)[C@H](C(F)(F)F)[C@H]12: 3
O=[N+]([O-])[C@H]1OS[C@H]2CCC[C@H](F)[C@@H](C(F)(F)F)[C@@H]12: 27

### C9H16N4O4 (±3 kJ/mol)

CO[C@H]1CNN(C(=O)NC2CNC2)[C@@H]1C(=O)O: 0
CO[C@H](COCC(=O)Nc1conn1)N(C)C: 146
CCO[C@H]1OC[C@@H](C)[C@H](N(N)C#N)[C@H]1[N+](=O)[O-]: 303